Distorted molecules: calculated positions (Å) and forces (kJ/mol/Å, ±0.9); atoms in the order of the SMILES, hydrogens last

C=C(C)C[C@H](Br)c1ccc(OC)cc1

Energy above the relaxed shape: 613.1 kJ/mol

{"atoms": ["C", "C", "C", "C", "C", "Br", "C", "C", "C", "C", "O", "C", "C", "C", "H", "H", "H", "H", "H", "H", "H", "H", "H", "H", "H", "H", "H", "H", "H"],
 "positions": [[0.003, -2.833, -1.354], [-0.769, -2.502, -0.38], [-0.759, -3.009, 1.117], [-2.088, -1.707, -0.587], [-1.984, -0.324, 0.158], [-3.743, 0.606, -0.244], [-0.92, 0.493, 0.123], [-0.217, 0.799, 1.118], [0.92, 1.63, 0.922], [1.363, 2.156, -0.399], [2.42, 2.864, -0.609], [3.304, 3.258, 0.391], [0.618, 1.752, -1.497], [-0.568, 0.942, -1.212], [-0.005, -2.396, -2.319], [0.963, -3.334, -1.116], [-0.49, -2.323, 1.768], [-1.64, -3.624, 1.43], [0.148, -3.728, 1.282], [-2.914, -2.388, -0.33], [-2.205, -1.383, -1.606], [-2.146, -0.667, 1.193], [-0.268, 0.619, 2.019], [1.378, 1.905, 1.673], [3.646, 2.497, 1.036], [2.558, 3.925, 1.059], [3.851, 3.856, 0.141], [0.876, 2.039, -2.583], [-1.184, 0.679, -2.007]],
 "forces": [[360.4, -79.1, -42.6], [-418.8, 47.8, 348.1], [156.7, -502.0, -370.7], [190.7, 81.1, -78.1], [-644.6, -555.0, 255.7], [41.6, -8.2, 8.1], [6.1, 124.9, -864.5], [683.7, 536.5, -314.9], [-319.3, -111.3, -894.6], [-246.5, -287.8, 327.9], [242.5, 88.3, -202.6], [-1402.4, -782.4, 732.0], [-269.4, -138.7, -119.3], [336.3, 188.3, 137.0], [-54.6, 23.8, -76.1], [-74.0, -10.4, -22.4], [39.9, 368.4, 293.6], [47.3, 93.2, -46.5], [-141.1, 77.5, -66.0], [3.2, 90.0, 33.3], [-0.8, -52.4, -81.8], [-18.4, 60.7, 0.3], [-160.5, -247.8, 843.6], [454.0, 251.3, 706.7], [61.3, -106.2, 26.2], [166.5, -122.4, -44.7], [1091.1, 1058.3, -567.1], [-38.9, -40.9, 198.8], [-91.9, -45.8, -119.7]]}

O=C(Cc1ccncc1)OO

Energy above the relaxed shape: 34.8 kJ/mol

{"atoms": ["O", "C", "C", "C", "C", "C", "N", "C", "C", "O", "O", "H", "H", "H", "H", "H", "H", "H"],
 "positions": [[-1.145, 0.824, -2.119], [-0.602, -0.255, -1.867], [0.713, -0.431, -1.197], [0.569, -0.02, 0.271], [0.57, 1.32, 0.576], [0.439, 1.656, 1.94], [0.409, 0.785, 2.966], [0.405, -0.496, 2.605], [0.532, -0.967, 1.33], [-1.224, -1.417, -2.22], [-2.489, -1.14, -2.865], [1.413, 0.142, -1.713], [0.944, -1.501, -1.261], [0.576, 2.07, -0.146], [0.425, 2.715, 2.233], [0.424, -1.212, 3.388], [0.57, -1.973, 1.082], [-2.52, -0.187, -2.824]],
 "forces": [[101.3, -146.8, 50.7], [-205.6, 167.0, -120.4], [-150.9, -196.6, 145.8], [73.4, -74.5, -26.6], [-65.9, -72.5, 234.4], [41.7, 56.0, 23.6], [-39.5, 67.8, -95.5], [62.6, -27.3, 44.8], [-33.6, 237.4, -176.8], [41.0, 49.8, 24.1], [23.4, -141.0, 7.5], [116.4, 91.6, -68.9], [27.8, 26.5, 1.0], [9.2, 99.6, -106.2], [-2.2, -47.3, -16.4], [-18.5, -40.3, 74.7], [3.0, -172.3, -10.3], [16.5, 122.7, 14.3]]}

NC(=O)CC[C@H](Br)c1ccncc1

Energy above the relaxed shape: 128.7 kJ/mol

{"atoms": ["N", "C", "O", "C", "C", "C", "Br", "C", "C", "C", "N", "C", "C", "H", "H", "H", "H", "H", "H", "H", "H", "H", "H", "H"],
 "positions": [[1.686, 1.009, -3.725], [1.002, 1.109, -2.557], [1.281, 1.936, -1.709], [-0.156, 0.139, -2.411], [-0.655, 0.051, -0.98], [0.374, -0.464, 0.014], [0.923, -2.294, -0.465], [-0.136, -0.444, 1.423], [0.415, 0.433, 2.347], [-0.116, 0.482, 3.633], [-1.34, -0.421, 4.124], [-1.661, -1.112, 3.144], [-1.204, -1.235, 1.84], [2.482, 1.605, -3.863], [1.522, 0.257, -4.365], [-0.962, 0.497, -3.056], [0.137, -0.845, -2.781], [-0.939, 1.049, -0.638], [-1.544, -0.579, -0.938], [1.289, 0.116, -0.058], [1.242, 1.075, 2.073], [0.303, 1.158, 4.367], [-2.487, -1.719, 3.491], [-1.66, -1.953, 1.172]],
 "forces": [[1.3, -0.2, -1.5], [-1.2, -2.7, -2.5], [0.4, 1.9, 1.9], [1.2, 1.1, -2.1], [-2.4, 0.9, 0.0], [4.5, -2.2, 1.0], [0.5, 1.0, -1.4], [-108.3, -112.6, -48.0], [-52.5, 30.9, 189.2], [-207.3, -156.8, 76.1], [625.3, 598.3, 80.2], [-319.4, -342.2, -125.0], [127.5, 67.5, -116.4], [-0.7, -0.2, 0.4], [-0.1, 0.9, 1.2], [1.3, -0.9, 1.1], [-0.5, 1.2, 1.0], [-0.1, -0.2, -0.3], [0.7, 0.3, 1.1], [-1.0, -1.5, -0.9], [0.3, 3.7, 8.2], [-24.5, -17.4, 10.2], [-43.7, -72.4, -81.6], [-1.2, 1.6, 8.1]]}

C=C(C)/C=C\C(=O)OCC#N

Energy above the relaxed shape: 38.1 kJ/mol

{"atoms": ["C", "C", "C", "C", "C", "C", "O", "O", "C", "C", "N", "H", "H", "H", "H", "H", "H", "H", "H", "H"],
 "positions": [[0.497, 2.199, 2.541], [0.331, 1.34, 1.518], [0.484, 1.889, 0.135], [-0.066, -0.018, 1.866], [-0.191, -1.09, 1.053], [0.141, -1.219, -0.353], [1.091, -0.797, -0.926], [-0.784, -2.05, -1.005], [-0.536, -2.262, -2.39], [-0.851, -1.103, -3.15], [-1.127, -0.203, -3.802], [0.8, 3.2, 2.407], [0.399, 1.838, 3.555], [0.529, 2.991, 0.115], [1.355, 1.443, -0.351], [-0.41, 1.558, -0.498], [-0.35, -0.122, 2.835], [-0.693, -1.965, 1.485], [0.568, -2.519, -2.469], [-1.151, -3.087, -2.634]],
 "forces": [[-12.1, -130.6, 46.8], [15.5, 107.1, 37.6], [-113.3, -81.2, -124.2], [83.4, 33.4, -340.8], [-95.6, -39.4, 115.5], [-98.4, -111.8, -63.3], [91.2, 52.3, -57.8], [9.8, 67.8, 105.2], [246.0, -63.1, 168.4], [-3.2, 15.7, -43.9], [-27.1, 93.9, -58.0], [17.7, 91.9, -21.4], [-6.0, 10.2, 13.2], [4.6, -59.8, 15.7], [-6.5, 26.8, -3.5], [108.5, 52.7, 68.1], [-71.9, -44.8, 258.6], [34.4, 26.4, -26.4], [-129.9, 25.4, -40.2], [-47.1, -73.0, -49.6]]}

N[C@](O)(CC(F)(F)F)C(F)F

Energy above the relaxed shape: 20.8 kJ/mol

{"atoms": ["N", "C", "O", "C", "C", "F", "F", "F", "C", "F", "F", "H", "H", "H", "H", "H", "H"],
 "positions": [[-1.498, 0.176, 0.341], [-0.115, 0.539, 0.197], [-0.052, 1.617, -0.74], [0.728, -0.649, -0.278], [0.176, -1.396, -1.465], [-0.868, -2.165, -1.142], [-0.218, -0.584, -2.456], [1.112, -2.207, -1.974], [0.509, 1.079, 1.491], [-0.303, 2.019, 2.023], [0.61, 0.077, 2.403], [-1.615, -0.715, 0.803], [-1.988, 0.886, 0.87], [-0.581, 1.445, -1.427], [1.71, -0.274, -0.56], [0.855, -1.378, 0.52], [1.493, 1.517, 1.334]],
 "forces": [[-1.2, -10.4, 14.4], [-40.9, 19.3, -84.3], [343.9, 83.9, 467.1], [1.5, 4.4, 5.0], [-6.1, 1.7, -6.8], [1.7, 0.8, 0.4], [1.0, -5.0, 2.2], [1.8, 0.7, 1.1], [1.7, 26.4, -18.8], [1.9, -1.0, -1.4], [-3.3, 2.0, -11.0], [-1.1, -0.4, 2.0], [0.9, -1.3, -1.7], [-302.4, -121.2, -368.8], [1.1, 0.4, -0.9], [-0.1, 0.3, -0.1], [-0.6, -0.6, 1.7]]}

CO[SiH2]c1ccc(F)cc1

Energy above the relaxed shape: 31.0 kJ/mol

{"atoms": ["C", "O", "Si", "C", "C", "C", "C", "F", "C", "C", "H", "H", "H", "H", "H", "H", "H", "H", "H"],
 "positions": [[1.82, -2.102, -1.091], [2.445, -1.049, -0.33], [1.737, -0.396, 0.978], [0.072, 0.369, 0.507], [-1.054, 0.043, 1.205], [-2.313, 0.622, 0.815], [-2.365, 1.508, -0.223], [-3.492, 2.062, -0.56], [-1.243, 1.805, -0.949], [0.011, 1.273, -0.567], [0.83, -1.777, -1.451], [2.429, -2.323, -1.909], [1.734, -3.041, -0.463], [2.671, 0.598, 1.471], [1.436, -1.42, 2.05], [-1.063, -0.674, 2.007], [-3.251, 0.343, 1.342], [-1.275, 2.543, -1.782], [0.878, 1.567, -1.09]],
 "forces": [[-90.8, -7.0, 200.1], [-3.4, -66.2, -59.0], [-96.1, -22.1, 28.3], [200.0, -7.1, -15.8], [-262.0, 66.0, -58.0], [13.0, -132.3, 162.5], [111.8, -75.8, 24.9], [-163.1, 68.0, -40.2], [209.2, 101.0, -98.6], [-225.0, -7.1, 40.1], [27.8, -22.0, 21.2], [94.8, -20.2, -118.6], [-8.7, 102.8, -61.0], [25.6, 23.9, 11.3], [13.2, 29.2, -36.1], [14.8, -8.0, 16.1], [81.0, 30.1, -39.0], [-18.0, -70.1, 72.2], [75.9, 16.9, -50.5]]}

CC(=O)COC(=O)/C=C\[SiH3]

Energy above the relaxed shape: 465.9 kJ/mol

{"atoms": ["C", "C", "O", "C", "O", "C", "O", "C", "C", "Si", "H", "H", "H", "H", "H", "H", "H", "H", "H", "H"],
 "positions": [[-1.881, -2.567, -1.311], [-1.313, -1.053, -1.37], [-2.101, -0.252, -1.036], [0.118, -1.162, -1.566], [0.618, 0.124, -1.334], [0.585, 0.445, -0.23], [0.514, -0.142, 0.831], [1.282, 1.829, -0.099], [1.188, 2.428, 1.119], [0.871, 1.602, 2.738], [-2.857, -2.519, -1.442], [-1.549, -3.327, -2.065], [-1.62, -3.329, -0.381], [0.585, -1.809, -0.874], [0.241, -1.51, -2.599], [1.15, 2.576, -1.046], [1.554, 3.618, 1.169], [-0.427, 1.205, 2.814], [1.841, 0.78, 2.98], [1.166, 2.518, 3.801]],
 "forces": [[479.5, -266.4, 92.0], [-186.7, -709.9, 152.8], [-27.8, 309.7, -4.6], [-8.2, 110.9, -163.5], [-0.8, -376.4, -1219.6], [477.5, 727.2, 1208.6], [-159.8, -183.5, 0.2], [-335.9, 278.3, -118.5], [196.8, 311.5, -83.2], [-79.2, 294.0, -111.2], [-445.4, 29.2, -11.2], [20.0, 112.6, -18.3], [-56.3, 272.5, -147.0], [5.7, -102.1, 68.8], [53.1, 45.3, 24.9], [105.9, -198.1, 190.6], [-104.2, -308.7, -24.5], [-241.5, -90.5, 33.8], [326.9, -363.0, 70.1], [-19.4, 107.3, 59.3]]}

N#Cc1ccc(-c2ccc(F)cc2)[nH]1

Energy above the relaxed shape: 742.6 kJ/mol

{"atoms": ["N", "C", "C", "C", "C", "C", "C", "C", "C", "C", "F", "C", "C", "N", "H", "H", "H", "H", "H", "H", "H"],
 "positions": [[2.503, -1.382, 4.543], [1.863, -0.784, 3.59], [0.956, -0.292, 2.77], [-0.047, 0.506, 3.097], [-0.701, 0.889, 1.886], [0.116, 0.215, 0.844], [-0.127, 0.162, -0.568], [-1.567, 0.148, -1.25], [-1.901, 0.088, -2.603], [-0.602, -0.229, -3.309], [-0.882, -0.135, -4.426], [0.68, -0.364, -2.802], [0.904, -0.29, -1.514], [1.074, -0.457, 1.465], [-0.504, 1.183, 4.027], [-1.418, 1.657, 1.644], [-2.246, 0.507, -0.299], [-2.711, 0.319, -2.824], [1.409, -0.527, -3.622], [1.852, -0.368, -0.961], [1.378, -1.513, 1.103]],
 "forces": [[-408.5, 425.2, -670.0], [712.2, -648.0, 1005.2], [-0.8, 27.3, 85.3], [-526.8, 529.5, 158.9], [283.2, -167.3, -238.9], [-415.5, 217.8, 53.7], [-167.4, -250.1, -523.2], [106.4, 237.7, 548.8], [1721.9, -425.3, 797.4], [-262.3, 108.3, 1130.7], [-61.3, 10.9, -1409.8], [-82.1, -80.6, -500.3], [-28.0, 185.7, 708.3], [177.5, -473.6, -335.5], [205.8, -258.9, -181.2], [-7.9, -13.7, 38.6], [68.5, -105.3, -284.1], [-1233.2, 307.8, -468.2], [-15.2, 2.4, 95.3], [8.4, -14.5, -113.6], [-74.9, 384.8, 102.5]]}